**Heats of reaction, calculated (gas phase, 298.15 K, from a machine-learned potential, ±2 kJ/mol)**

{"reaction": "NN=CC1CCC1 + C (methane) ⇌ C=NN + CC1CCC1 (methylcyclobutane)", "reaction_enthalpy_kj_per_mol": 29}
{"reaction": "NN=CC1CCC1 + ClCl (chlorine) ⇌ NN=CC1(Cl)CCC1 + Cl (hydrogen chloride)", "reaction_enthalpy_kj_per_mol": -137}
{"reaction": "NN=CC1CCC1 + [H][H] (hydrogen) ⇌ NNCC1CCC1", "reaction_enthalpy_kj_per_mol": -61}
{"reaction": "NN=CC1CCC1 + [H][H] (hydrogen) ⇌ CCC(C)C=NN", "reaction_enthalpy_kj_per_mol": -147}
{"reaction": "NN=CCC(=O)O + ClCl (chlorine) ⇌ NN=CC(Cl)C(=O)O + Cl (hydrogen chloride)", "reaction_enthalpy_kj_per_mol": -102}
{"reaction": "NN=CCC(=O)O + C (methane) ⇌ CC(=O)O (acetic acid) + CC=NN", "reaction_enthalpy_kj_per_mol": 6}
{"reaction": "NN=CCC(=O)O + C (methane) ⇌ C=NN + CCC(=O)O (propionic acid)", "reaction_enthalpy_kj_per_mol": 24}
{"reaction": "NN=CCC(=O)O ⇌ CC=NN + O=C=O (carbon dioxide)", "reaction_enthalpy_kj_per_mol": -32}
{"reaction": "NN=CCCl + C (methane) ⇌ C=NN + CCCl (chloroethane)", "reaction_enthalpy_kj_per_mol": 22}
{"reaction": "NN=CCCl + O (water) ⇌ NN=CCO + Cl (hydrogen chloride)", "reaction_enthalpy_kj_per_mol": 19}
{"reaction": "NN=CCCl + [H][H] (hydrogen) ⇌ NNCCCl", "reaction_enthalpy_kj_per_mol": -68}
{"reaction": "NN=CCCl + ClCl (chlorine) ⇌ NN=CC(Cl)Cl + Cl (hydrogen chloride)", "reaction_enthalpy_kj_per_mol": -104}
{"reaction": "NN=CCF + C (methane) ⇌ C=NN + CCF", "reaction_enthalpy_kj_per_mol": 18}
{"reaction": "NN=CCF + ClCl (chlorine) ⇌ NN=CC(F)Cl + Cl (hydrogen chloride)", "reaction_enthalpy_kj_per_mol": -128}
{"reaction": "NN=CCF + C (methane) ⇌ CC=NN + CF (fluoromethane)", "reaction_enthalpy_kj_per_mol": 15}
{"reaction": "NN=CCF + [H][H] (hydrogen) ⇌ NNCCF", "reaction_enthalpy_kj_per_mol": -69}